Computed effects of one substituent (isolated molecules, 298.15 K, ±0.02 eV)

Bond dissociation enthalpy

| substituent | molecule | product | bond dissociation enthalpy (eV) |
| --- | --- | --- | --- |
| mercapto | CC(=O)NC(C)CCS | [CH2]C(CCS)NC(C)=O + [H] | 4.325 |
| vinyl | C=CCCC(C)NC(C)=O | [CH2]C(CCC=C)NC(C)=O + [H] | 4.406 |
| nitro | CC(=O)NC(C)CC[N+](=O)[O-] | [CH2]C(CC[N+](=O)[O-])NC(C)=O + [H] | 4.407 |
| phenyl | CC(=O)NC(C)CCc1ccccc1 | [CH2]C(CCc1ccccc1)NC(C)=O + [H] | 4.411 |
| acetyl | CC(=O)CCC(C)NC(C)=O | [CH2]C(CCC(C)=O)NC(C)=O + [H] | 4.413 |
| methyl | CCCC(C)NC(C)=O | [CH2]C(CCC)NC(C)=O + [H] | 4.419 |
| methylthio | CSCCC(C)NC(C)=O | [CH2]C(CCSC)NC(C)=O + [H] | 4.420 |
| chloro | CC(=O)NC(C)CCCl | [CH2]C(CCCl)NC(C)=O + [H] | 4.425 |
| hydroxy | CC(=O)NC(C)CCO | [CH2]C(CCO)NC(C)=O + [H] | 4.426 |
| acetamido | CC(=O)NCCC(C)NC(C)=O | [CH2]C(CCNC(C)=O)NC(C)=O + [H] | 4.427 |
| cyano | CC(=O)NC(C)CCC#N | [CH2]C(CCC#N)NC(C)=O + [H] | 4.429 |
| dimethylamino | CC(=O)NC(C)CCN(C)C | [CH2]C(CCN(C)C)NC(C)=O + [H] | 4.433 |
| aminomethyl | CC(=O)NC(C)CCCN | [CH2]C(CCCN)NC(C)=O + [H] | 4.434 |
| ethyl | CCCCC(C)NC(C)=O | [CH2]C(CCCC)NC(C)=O + [H] | 4.440 |
| methoxycarbonyl | COC(=O)CCC(C)NC(C)=O | [CH2]C(CCC(=O)OC)NC(C)=O + [H] | 4.450 |
| formyl | CC(=O)NC(C)CCC=O | [CH2]C(CCC=O)NC(C)=O + [H] | 4.451 |
| methylsulfonyl | CC(=O)NC(C)CCS(C)(=O)=O | [CH2]C(CCS(C)(=O)=O)NC(C)=O + [H] | 4.461 |
| amino | CC(=O)NC(C)CCN | [CH2]C(CCN)NC(C)=O + [H] | 4.462 |
| carboxy | CC(=O)NC(C)CCC(=O)O | [CH2]C(CCC(=O)O)NC(C)=O + [H] | 4.472 |
| acetoxy | CC(=O)NC(C)CCOC(C)=O | [CH2]C(CCOC(C)=O)NC(C)=O + [H] | 4.493 |

| substituent | molecule | product | bond dissociation enthalpy (eV) |
| --- | --- | --- | --- |
| tert-butyl | CC(C)(C)CCCCC#N | [CH2]CC(C)(C)C + [CH2]CC#N | 3.912 |
| isopropyl | CC(C)CCCCC#N | [CH2]CC(C)C + [CH2]CC#N | 3.929 |
| ethyl | CCCCCCC#N | [CH2]CCC + [CH2]CC#N | 3.933 |
| methyl | CCCCCC#N | [CH2]CC + [CH2]CC#N | 3.934 |
| cyclopropyl | N#CCCCCC1CC1 | [CH2]CC#N + [CH2]CC1CC1 | 3.937 |
| methylsulfonyl | CS(=O)(=O)CCCCC#N | [CH2]CS(C)(=O)=O + [CH2]CC#N | 3.941 |
| hydroxymethyl | N#CCCCCCO | [CH2]CC#N + [CH2]CCO | 3.948 |
| benzyl | N#CCCCCCc1ccccc1 | [CH2]CC#N + [CH2]CCc1ccccc1 | 3.950 |
| methoxycarbonyl | COC(=O)CCCCC#N | [CH2]CC(=O)OC + [CH2]CC#N | 3.966 |
| phenyl | N#CCCCCc1ccccc1 | [CH2]CC#N + [CH2]Cc1ccccc1 | 3.970 |
| amino | N#CCCCCN | [CH2]CC#N + [CH2]CN | 3.971 |
| dimethoxyphosphoryl | COP(=O)(CCCCC#N)OC | [CH2]CP(=O)(OC)OC + [CH2]CC#N | 3.972 |
| acetyl | CC(=O)CCCCC#N | [CH2]CC(C)=O + [CH2]CC#N | 3.977 |
| fluoro | N#CCCCCF | [CH2]CC#N + [CH2]CF | 3.983 |
| nitroamino | N#CCCCCN[N+](=O)[O-] | [CH2]CC#N + [CH2]CN[N+](=O)[O-] | 3.984 |
| ethynyl | C#CCCCCC#N | C#CC[CH2] + [CH2]CC#N | 3.990 |
| nitro | N#CCCCC[N+](=O)[O-] | [CH2]CC#N + [CH2]C[N+](=O)[O-] | 4.005 |
| carbamoyl | N#CCCCCC(N)=O | [CH2]CC#N + [CH2]CC(N)=O | 4.009 |
| acetamido | CC(=O)NCCCCC#N | [CH2]CNC(C)=O + [CH2]CC#N | 4.026 |
| dimethoxyphosphoryloxy | COP(=O)(OC)OCCCCC#N | [CH2]COP(=O)(OC)OC + [CH2]CC#N | 4.071 |

Hydrolysis of the C(=O)-O bond with O

| substituent | molecule | product | reaction enthalpy (eV) |
| --- | --- | --- | --- |
| bromo | O=C(OCBr)c1cccc(O)c1 | O=C(O)c1cccc(O)c1 + OCBr | -0.040 |
| fluoro | O=C(OCF)c1cccc(O)c1 | O=C(O)c1cccc(O)c1 + OCF | -0.012 |
| methylsulfonyl | CS(=O)(=O)COC(=O)c1cccc(O)c1 | CS(=O)(=O)CO + O=C(O)c1cccc(O)c1 | -0.009 |
| nitro | O=C(OC[N+](=O)[O-])c1cccc(O)c1 | O=C(O)c1cccc(O)c1 + O=[N+]([O-])CO | -0.006 |
| chloro | O=C(OCCl)c1cccc(O)c1 | O=C(O)c1cccc(O)c1 + OCCl | 0.028 |
| methoxy | COCOC(=O)c1cccc(O)c1 | COCO + O=C(O)c1cccc(O)c1 | 0.050 |
| trifluoromethyl | O=C(OCC(F)(F)F)c1cccc(O)c1 | O=C(O)c1cccc(O)c1 + OCC(F)(F)F | 0.083 |
| cyano | N#CCOC(=O)c1cccc(O)c1 | N#CCO + O=C(O)c1cccc(O)c1 | 0.104 |
| aminomethyl | NCCOC(=O)c1cccc(O)c1 | NCCO + O=C(O)c1cccc(O)c1 | 0.122 |
| ethynyl | C#CCOC(=O)c1cccc(O)c1 | C#CCO + O=C(O)c1cccc(O)c1 | 0.140 |
| hydroxymethyl | O=C(OCCO)c1cccc(O)c1 | O=C(O)c1cccc(O)c1 + OCCO | 0.168 |
| vinyl | C=CCOC(=O)c1cccc(O)c1 | C=CCO + O=C(O)c1cccc(O)c1 | 0.170 |
| benzyl | O=C(OCCc1ccccc1)c1cccc(O)c1 | O=C(O)c1cccc(O)c1 + OCCc1ccccc1 | 0.175 |
| amino | NCOC(=O)c1cccc(O)c1 | NCO + O=C(O)c1cccc(O)c1 | 0.175 |
| phenyl | O=C(OCc1ccccc1)c1cccc(O)c1 | O=C(O)c1cccc(O)c1 + OCc1ccccc1 | 0.190 |
| dimethylamino | CN(C)COC(=O)c1cccc(O)c1 | CN(C)CO + O=C(O)c1cccc(O)c1 | 0.194 |
| methyl | CCOC(=O)c1cccc(O)c1 | CCO + O=C(O)c1cccc(O)c1 | 0.213 |
| H | COC(=O)c1cccc(O)c1 | CO + O=C(O)c1cccc(O)c1 | 0.215 |
| ethyl | CCCOC(=O)c1cccc(O)c1 | CCCO + O=C(O)c1cccc(O)c1 | 0.221 |
| tert-butyl | CC(C)(C)COC(=O)c1cccc(O)c1 | CC(C)(C)CO + O=C(O)c1cccc(O)c1 | 0.226 |